Electron affinities of radicals (computed, gas phase, 298.15 K, ±0.5 kcal/mol):

{"radical": "C1CCCC2[N]C2CC1", "anion": "C1CCCC2[N-]C2CC1", "electron_affinity_kcal_per_mol": 21.9}
{"radical": "C1CCC[N]CCC1", "anion": "C1CCC[N-]CCC1", "electron_affinity_kcal_per_mol": 14.9}